## Proton affinities, calculated (isolated molecules, 298.15 K, ±2 kJ/mol)

### CSC1CC(Cc2ccccc2)CCC1=O

ion formed,atom,proton affinity (kJ/mol)
CSC1CC(Cc2ccccc2)CCC1=[OH+],O,870
C[SH+]C1CC(Cc2ccccc2)CCC1=O,S,867

### CC(=O)NCc1ccc(N)cc1

ion formed,atom,proton affinity (kJ/mol)
CC(=[OH+])NCc1ccc(N)cc1,O,930
CC(=O)NCc1ccc([NH3+])cc1,N,889

### CS(=O)(=O)c1ccc(C=O)nn1

ion formed,atom,proton affinity (kJ/mol)
CS(=O)(=O)c1ccc(C=O)n[nH+]1,N,862
CS(=O)(=O)c1ccc(C=O)[nH+]n1,N,856
CS(=O)(=[OH+])c1ccc(C=O)nn1,O,797
CS(=O)(=O)c1ccc(C=[OH+])nn1,O,776